Computed bond dissociation enthalpies (gas phase, 298.15 K, ±0.5 kcal/mol):

**CC(C#N)c1ccc(N)cc1**

| bond | radicals formed | bond dissociation enthalpy (kcal/mol) |
| --- | --- | --- |
| C-H | CC(C#N)c1c[c]c(N)cc1 + hydrogen atom ([H]) | 113.4 |
| C-H | CC(C#N)c1[c]cc(N)cc1 + hydrogen atom ([H]) | 112.5 |
| C-C | C[CH]c1ccc(N)cc1 + [C]#N | 106.8 |
| C-N | CC(C#N)c1cc[c]cc1 + amino radical ([NH2]) | 104.7 |
| C-H | [CH2]C(C#N)c1ccc(N)cc1 + hydrogen atom ([H]) | 103.4 |
| C-C | C[CH]C#N + Nc1cc[c]cc1 | 94.7 |
| N-H | CC(C#N)c1ccc([NH])cc1 + hydrogen atom ([H]) | 91.3 |
| C-H | C[C](C#N)c1ccc(N)cc1 + hydrogen atom ([H]) | 79.2 |
| C-C | methyl radical ([CH3]) + N#C[CH]c1ccc(N)cc1 | 69.6 |

**CS(=O)(=O)CNS(=O)(=O)c1cccc(Cl)c1**

| bond | radicals formed | bond dissociation enthalpy (kcal/mol) |
| --- | --- | --- |
| C-H | CS(=O)(=O)CNS(=O)(=O)c1[c]c(Cl)ccc1 + hydrogen atom ([H]) | 115.9 |
| C-H | CS(=O)(=O)CNS(=O)(=O)c1cc[c]c(Cl)c1 + hydrogen atom ([H]) | 115.0 |
| C-H | CS(=O)(=O)CNS(=O)(=O)c1[c]ccc(Cl)c1 + hydrogen atom ([H]) | 115.0 |
| C-H | CS(=O)(=O)CNS(=O)(=O)c1c[c]cc(Cl)c1 + hydrogen atom ([H]) | 113.6 |
| N-H | CS(=O)(=O)C[N]S(=O)(=O)c1cccc(Cl)c1 + hydrogen atom ([H]) | 104.7 |
| C-H | [CH2]S(=O)(=O)CNS(=O)(=O)c1cccc(Cl)c1 + hydrogen atom ([H]) | 104.7 |
| C-Cl | CS(=O)(=O)CNS(=O)(=O)c1c[c]ccc1 + chlorine atom ([Cl]) | 96.3 |
| C-H | CS(=O)(=O)[CH]NS(=O)(=O)c1cccc(Cl)c1 + hydrogen atom ([H]) | 93.5 |
| C-N | [CH2]S(C)(=O)=O + [NH]S(=O)(=O)c1cccc(Cl)c1 | 91.4 |
| C-S | CS(=O)(=O)CN[S](=O)=O + Clc1c[c]ccc1 | 85.5 |
| N-S | CS(=O)(=O)C[NH] + O=[S](=O)c1cccc(Cl)c1 | 74.2 |
| C-S | methyl radical ([CH3]) + O=[S](=O)CNS(=O)(=O)c1cccc(Cl)c1 | 70.8 |
| C-S | C[S](=O)=O + [CH2]NS(=O)(=O)c1cccc(Cl)c1 | 66.1 |

**CC[SiH2]OCc1ccccc1**

| bond | radicals formed | bond dissociation enthalpy (kcal/mol) |
| --- | --- | --- |
| O-Si | CC[SiH2] + [O]Cc1ccccc1 | 115.9 |
| C-H | CC[SiH2]OCc1[c]cccc1 + hydrogen atom ([H]) | 112.9 |
| C-H | CC[SiH2]OCc1cc[c]cc1 + hydrogen atom ([H]) | 112.7 |
| C-H | CC[SiH2]OCc1c[c]ccc1 + hydrogen atom ([H]) | 112.6 |
| C-C | [CH2]O[SiH2]CC + phenyl radical ([c]1ccccc1) | 99.9 |
| C-H | [CH2]C[SiH2]OCc1ccccc1 + hydrogen atom ([H]) | 98.4 |
| C-H | C[CH][SiH2]OCc1ccccc1 + hydrogen atom ([H]) | 96.2 |
| Si-H | CC[SiH]OCc1ccccc1 + hydrogen atom ([H]) | 93.9 |
| C-Si | ethyl radical ([CH2]C) + [SiH2]OCc1ccccc1 | 89.0 |
| C-C | methyl radical ([CH3]) + [CH2][SiH2]OCc1ccccc1 | 86.9 |
| C-O | CC[SiH2][O] + benzyl radical ([CH2]c1ccccc1) | 83.8 |
| C-H | CC[SiH2]O[CH]c1ccccc1 + hydrogen atom ([H]) | 83.5 |

**C=C(C)CC(=O)CF**

| bond | radicals formed | bond dissociation enthalpy (kcal/mol) |
| --- | --- | --- |
| C-H | [CH]=C(C)CC(=O)CF + hydrogen atom ([H]) | 112.2 |
| C-F | [CH2]C(=O)CC(=C)C + fluorine atom ([F]) | 103.8 |
| C-C | C=[C]CC(=O)CF + methyl radical ([CH3]) | 100.4 |
| C-C | C=[C]C + [CH2]C(=O)CF | 91.4 |
| C-H | C=C(C)CC(=O)[CH]F + hydrogen atom ([H]) | 90.6 |
| C-H | [CH2]C(=C)CC(=O)CF + hydrogen atom ([H]) | 88.7 |
| C-C | C=C(C)C[C]=O + [CH2]F | 82.7 |
| C-H | C=C(C)[CH]C(=O)CF + hydrogen atom ([H]) | 81.8 |
| C-C | [CH2]C(=C)C + O=[C]CF | 71.7 |